Hydrolysis of the C(=O)-O bond with O by substituent (calculated, gas phase, 298.15 K, ±2 kJ/mol)

substituent: molecule; product; reaction enthalpy (kJ/mol)
H: CC(=O)OC[SiH3]; CC(=O)O + OC[SiH3]; 20
vinyl: C=CCC(=O)OC[SiH3]; C=CCC(=O)O + OC[SiH3]; 21
fluoromethyl: O=C(CCF)OC[SiH3]; O=C(O)CCF + OC[SiH3]; 21
carbamoyl: NC(=O)CC(=O)OC[SiH3]; NC(=O)CC(=O)O + OC[SiH3]; 22
methylthio: CSCC(=O)OC[SiH3]; CSCC(=O)O + OC[SiH3]; 23
4-methylphenyl: Cc1ccc(CC(=O)OC[SiH3])cc1; Cc1ccc(CC(=O)O)cc1 + OC[SiH3]; 23